## Conformers (computed, gas phase, atoms numbered as in the SMILES, hydrogens last, from a machine-learned potential, ±0.4 kJ/mol)

### C#Cn1cnc(CN)n1

conformer,shape,energy above the lowest (kJ/mol)
1,N5-C6-C7-N8 58°; C6-C7-N8-H14 61°,0.00
2,N5-C6-C7-N8 178°; C6-C7-N8-H14 57°,1.04
3,N5-C6-C7-N8 54°; C6-C7-N8-H14 -174°,4.17
4,N5-C6-C7-N8 -158°; C6-C7-N8-H14 -165°,6.47

### C#Cn1cnc(NO)c1

conformer,shape,energy above the lowest (kJ/mol)
1,N5-C6-N7-O8 159°; C6-N7-O8-H13 125°,0.00
2,N5-C6-N7-O8 67°; C6-N7-O8-H13 -108°,8.82

### C#Cn1cnnc1NC(=O)[C@@H]1C[C@@H]1NN

conformer,shape,energy above the lowest (kJ/mol)
1,N6-C7-N8-C9 -116°; C7-N8-C9-O10 -14°; N8-C9-C11-C12 41°; C12-C13-N14-N15 -159°; C13-N14-N15-H24 93°,0.00
2,N6-C7-N8-C9 -124°; C7-N8-C9-O10 -11°; N8-C9-C11-C12 -159°; C12-C13-N14-N15 -150°; C13-N14-N15-H24 -154°; hydrogen bond N14-H···O10 2.22 Å,3.61
3,N6-C7-N8-C9 116°; C7-N8-C9-O10 19°; N8-C9-C11-C12 138°; C12-C13-N14-N15 -157°; C13-N14-N15-H24 -88°,3.77
4,N6-C7-N8-C9 -8°; C7-N8-C9-O10 155°; N8-C9-C11-C12 -173°; C12-C13-N14-N15 -146°; C13-N14-N15-H24 20°,5.90

### C#Cn1cnnc1NC(=O)[C@@H]1C[C@H]1NN

conformer,shape,energy above the lowest (kJ/mol)
1,N6-C7-N8-C9 -6°; C7-N8-C9-O10 164°; N8-C9-C11-C12 -170°; C12-C13-N14-N15 138°; C13-N14-N15-H24 -35°,0.00
2,N6-C7-N8-C9 -10°; C7-N8-C9-O10 166°; N8-C9-C11-C12 -169°; C12-C13-N14-N15 153°; C13-N14-N15-H24 39°,0.01
3,N6-C7-N8-C9 -10°; C7-N8-C9-O10 160°; N8-C9-C11-C12 176°; C12-C13-N14-N15 -98°; C13-N14-N15-H24 -35°,6.49
4,N6-C7-N8-C9 124°; C7-N8-C9-O10 10°; N8-C9-C11-C12 -146°; C12-C13-N14-N15 -88°; C13-N14-N15-H24 -33°,6.76
5,N6-C7-N8-C9 -8°; C7-N8-C9-O10 160°; N8-C9-C11-C12 173°; C12-C13-N14-N15 -101°; C13-N14-N15-H24 150°,9.35

### C#Cn1nc(NC(=O)N(C(=O)COCC)c2cnc[nH]2)nc1O

conformer,shape,energy above the lowest (kJ/mol)
1,N4-C5-N6-C7 -158°; C5-N6-C7-O8 2°; N6-C7-N9-C10 8°; C7-N9-C10-O11 -10°; N9-C10-C12-O13 -170°; hydrogen bond N6-H···O11 1.79 Å,0.00
2,N4-C5-N6-C7 -10°; C5-N6-C7-O8 -164°; N6-C7-N9-C10 69°; C7-N9-C10-O11 -174°; N9-C10-C12-O13 30°; hydrogen bond N20-H···O11 2.02 Å,6.67
3,N4-C5-N6-C7 5°; C5-N6-C7-O8 161°; N6-C7-N9-C10 127°; C7-N9-C10-O11 173°; N9-C10-C12-O13 -47°; hydrogen bond N20-H···O11 2.07 Å,7.16
4,N4-C5-N6-C7 140°; C5-N6-C7-O8 4°; N6-C7-N9-C10 176°; C7-N9-C10-O11 -171°; N9-C10-C12-O13 178°,11.42
5,N4-C5-N6-C7 -138°; C5-N6-C7-O8 -3°; N6-C7-N9-C10 -175°; C7-N9-C10-O11 171°; N9-C10-C12-O13 -174°,13.15

### C#Cn1nc(Nc2sncc2C=C)c(C)c1CO

conformer,shape,energy above the lowest (kJ/mol)
1,N4-C5-N6-C7 11°; C5-N6-C7-S8 -6°; C10-C11-C12-C13 -153°; C14-C16-C17-O18 -108°; C16-C17-O18-H30 -68°,0.00
2,N4-C5-N6-C7 -4°; C5-N6-C7-S8 1°; C10-C11-C12-C13 -21°; C14-C16-C17-O18 -108°; C16-C17-O18-H30 -67°,2.75
3,N4-C5-N6-C7 -9°; C5-N6-C7-S8 6°; C10-C11-C12-C13 153°; C14-C16-C17-O18 -88°; C16-C17-O18-H30 -170°,7.44
4,N4-C5-N6-C7 3°; C5-N6-C7-S8 0°; C10-C11-C12-C13 21°; C14-C16-C17-O18 94°; C16-C17-O18-H30 165°,10.22